Conformers, computed (gas phase, atoms numbered as in the SMILES, hydrogens last, machine-learned potential, ±0.1 kcal/mol):

CS(=O)(=O)[C@@H](CSc1ccccc1)C(=O)Nc1ccco1

conformer: shape, relative energy (kcal/mol)
1: C1-S2-C5-C6 -61°; S2-C5-C6-S7 -144°; C5-C6-S7-C8 -50°; C6-S7-C8-C9 116°; S2-C5-C14-O15 -79°, 0.00
2: C1-S2-C5-C6 176°; S2-C5-C6-S7 -155°; C5-C6-S7-C8 57°; C6-S7-C8-C9 32°; S2-C5-C14-O15 16°, 2.48
3: C1-S2-C5-C6 68°; S2-C5-C6-S7 -81°; C5-C6-S7-C8 -57°; C6-S7-C8-C9 156°; S2-C5-C14-O15 140°; hydrogen bond N16-H···O4 2.08 Å, 2.68
4: C1-S2-C5-C6 71°; S2-C5-C6-S7 -75°; C5-C6-S7-C8 -53°; C6-S7-C8-C9 147°; S2-C5-C14-O15 137°; hydrogen bond N16-H···O3 2.11 Å, 2.75
5: C1-S2-C5-C6 -170°; S2-C5-C6-S7 -69°; C5-C6-S7-C8 -55°; C6-S7-C8-C9 -73°; S2-C5-C14-O15 128°; hydrogen bond N16-H···O4 2.09 Å, 3.11

CS(=O)(=O)[C@@H](Cc1nnns1)[C@](F)(C(=O)O)c1ccnnc1

1: C1-S2-C5-C6 116°; S2-C5-C6-C7 -70°; C5-C6-C7-N8 -23°; S2-C5-C12-F13 163°; C5-C12-C14-O15 38°, 0.00
2: C1-S2-C5-C6 141°; S2-C5-C6-C7 -78°; C5-C6-C7-N8 -32°; S2-C5-C12-F13 58°; C5-C12-C14-O15 -47°, 0.36
3: C1-S2-C5-C6 151°; S2-C5-C6-C7 -145°; C5-C6-C7-N8 20°; S2-C5-C12-F13 60°; C5-C12-C14-O15 -53°, 0.77
4: C1-S2-C5-C6 85°; S2-C5-C6-C7 -155°; C5-C6-C7-N8 54°; S2-C5-C12-F13 175°; C5-C12-C14-O15 -141°, 3.08
5: C1-S2-C5-C6 -77°; S2-C5-C6-C7 -145°; C5-C6-C7-N8 24°; S2-C5-C12-F13 -73°; C5-C12-C14-O15 96°, 3.27